**Geometry of OCCC[P@H]CCl, C4H10ClOP (calculated, isolated molecules, Å, at the energy minimum)**

17
OCCC[P@H]CCl
H 1.1562 0.8122 -2.3985
H 3.1034 0.0094 -0.6265
H -1.9264 0.9232 1.0076
O -0.2942 -1.9987 0.7847
H -1.9173 -1.3225 1.7602
H -0.0141 -2.1080 -0.1285
H -0.2717 0.5433 1.4380
C -0.6235 0.8076 -0.6804
Cl 2.2883 2.0414 0.2269
H -1.4458 0.6764 -1.3881
H -2.1306 -1.4064 0.0142
P 0.8109 -0.1128 -1.3912
H -0.3840 1.8696 -0.6463
C -1.0563 0.3339 0.7079
C -1.4257 -1.1371 0.8068
C 2.1483 0.3097 -0.2044
H 1.9822 -0.2411 0.7178

Rotational constants (GHz): 2.640, 0.984, 0.938